**Conformers (calculated, isolated molecules, atoms numbered as in the SMILES, hydrogens last, from a machine-learned potential, ±0.1 kcal/mol)**

Nc1ccc(C[C@H](CO)c2ccc(F)cc2)cc1

conformer	shape	ΔE (kcal/mol)
1	H19-N1-C2-C3 -27°; C4-C5-C6-C7 -92°; C5-C6-C7-C8 -173°; C6-C7-C8-O9 178°; C7-C8-O9-H28 56°	0.00
2	H19-N1-C2-C3 -27°; C4-C5-C6-C7 98°; C5-C6-C7-C8 -66°; C6-C7-C8-O9 -62°; C7-C8-O9-H28 -66°	0.38
3	H19-N1-C2-C3 -27°; C4-C5-C6-C7 -93°; C5-C6-C7-C8 -171°; C6-C7-C8-O9 62°; C7-C8-O9-H28 -180°	0.90
4	H19-N1-C2-C3 -27°; C4-C5-C6-C7 -92°; C5-C6-C7-C8 -172°; C6-C7-C8-O9 61°; C7-C8-O9-H28 70°	1.01

CC(=O)N[C@H]1[C@H](CCO)CS[C@H]1C

conformer	shape	ΔE (kcal/mol)
1	C1-C2-N4-C5 -178°; C2-N4-C5-C6 167°; C5-C6-C7-C8 58°; C6-C7-C8-O9 46°; C7-C8-O9-H24 65°; hydrogen bond N4-H···O9 2.08 Å	0.00
2	C1-C2-N4-C5 175°; C2-N4-C5-C6 163°; C5-C6-C7-C8 179°; C6-C7-C8-O9 -60°; C7-C8-O9-H24 -179°	0.75
3	C1-C2-N4-C5 -176°; C2-N4-C5-C6 81°; C5-C6-C7-C8 161°; C6-C7-C8-O9 177°; C7-C8-O9-H24 179°	0.88
4	C1-C2-N4-C5 -175°; C2-N4-C5-C6 80°; C5-C6-C7-C8 162°; C6-C7-C8-O9 176°; C7-C8-O9-H24 64°	0.92
5	C1-C2-N4-C5 -177°; C2-N4-C5-C6 82°; C5-C6-C7-C8 61°; C6-C7-C8-O9 177°; C7-C8-O9-H24 -62°	1.31

CC(=O)N[C@H]1[C@@H](CCO)CS[C@H]1C

conformer	shape	ΔE (kcal/mol)
1	C1-C2-N4-C5 178°; C2-N4-C5-C6 98°; C5-C6-C7-C8 -79°; C6-C7-C8-O9 53°; C7-C8-O9-H24 49°; hydrogen bond O9-H···O3 1.87 Å	0.00
2	C1-C2-N4-C5 -179°; C2-N4-C5-C6 94°; C5-C6-C7-C8 -69°; C6-C7-C8-O9 144°; C7-C8-O9-H24 -72°; hydrogen bond O9-H···O3 2.05 Å	2.80
3	C1-C2-N4-C5 176°; C2-N4-C5-C6 107°; C5-C6-C7-C8 -66°; C6-C7-C8-O9 -60°; C7-C8-O9-H24 177°	3.22
4	C1-C2-N4-C5 177°; C2-N4-C5-C6 103°; C5-C6-C7-C8 180°; C6-C7-C8-O9 57°; C7-C8-O9-H24 175°	4.46
5	C1-C2-N4-C5 -180°; C2-N4-C5-C6 100°; C5-C6-C7-C8 -178°; C6-C7-C8-O9 58°; C7-C8-O9-H24 65°	4.53

CCC/C=N/CC(N)=O

conformer	shape	ΔE (kcal/mol)
1	C1-C2-C3-C4 179°; C2-C3-C4-N5 -1°; C4-N5-C6-C7 -135°; N5-C6-C7-N8 -15°; C6-C7-N8-H20 -178°	0.00
2	C1-C2-C3-C4 -67°; C2-C3-C4-N5 115°; C4-N5-C6-C7 128°; N5-C6-C7-N8 12°; C6-C7-N8-H20 176°	0.07
3	C1-C2-C3-C4 -178°; C2-C3-C4-N5 -115°; C4-N5-C6-C7 135°; N5-C6-C7-N8 13°; C6-C7-N8-H20 0°	0.16
4	C1-C2-C3-C4 -177°; C2-C3-C4-N5 -114°; C4-N5-C6-C7 -131°; N5-C6-C7-N8 -14°; C6-C7-N8-H20 0°	0.17
5	C1-C2-C3-C4 -72°; C2-C3-C4-N5 -11°; C4-N5-C6-C7 -136°; N5-C6-C7-N8 -14°; C6-C7-N8-H20 -177°	0.25